Calculated reaction enthalpies from bond strengths (gas phase, 298.15 K, bond dissociation enthalpies in kcal/mol, ±0.4 kcal/mol)

Fc1ccn[nH]1 + ammonia, N -> Nc1ccn[nH]1 + hydrogen fluoride, F; broken C-F in Fc1ccn[nH]1 128.0, N-H in ammonia, N 107.2; formed C-N in Nc1ccn[nH]1 108.6, F-H in hydrogen fluoride, F 136.3; ΔH 235.2 - 244.9 = -9.7 kcal/mol